## Acidities, calculated (gas phase, 298.15 K, from a machine-learned potential, ±2 kJ/mol)

### CCOC1CCN1

ion formed,atom,deprotonation enthalpy (kJ/mol)
CCOC1CC[N-]1,N,1610

### CC(=O)NCC(=O)Cl

ion formed,atom,deprotonation enthalpy (kJ/mol)
CC(=O)N[CH-]C(=O)Cl,C,1420
CC(=O)[N-]CC(=O)Cl,N,1448
[CH2-]C(=O)NCC(=O)Cl,C,1532

### C#CCCC(CN)C(C)C

ion formed,atom,deprotonation enthalpy (kJ/mol)
[C-]#CCCC(CN)C(C)C,C,1573
C#CCCC(C[NH-])C(C)C,N,1636

### C#CCCC(O)C(O)OC(C)=O

ion formed,atom,deprotonation enthalpy (kJ/mol)
C#CCCC(O)C(O)OC([CH2-])=O,C,1488
[C-]#CCCC(O)C(O)OC(C)=O,C,1534